# Computed effects of one substituent (isolated molecules, 298.15 K, machine-learned potential, ±2 kJ/mol)

## Bond dissociation enthalpy

{"substituent": "dimethylamino", "molecule": "CN(C)c1cc2cccc(O)c2[nH]1", "product": "CN(C)C1=Cc2cccc(O)c2[N]1 + [H]", "bond_dissociation_enthalpy_kj_per_mol": 330}
{"substituent": "amino", "molecule": "Nc1cc2cccc(O)c2[nH]1", "product": "NC1=Cc2cccc(O)c2[N]1 + [H]", "bond_dissociation_enthalpy_kj_per_mol": 335}
{"substituent": "hydroxy", "molecule": "Oc1cc2cccc(O)c2[nH]1", "product": "OC1=Cc2cccc(O)c2[N]1 + [H]", "bond_dissociation_enthalpy_kj_per_mol": 336}
{"substituent": "fluoro", "molecule": "Oc1cccc2cc(F)[nH]c12", "product": "Oc1cccc2c1[N]C(F)=C2 + [H]", "bond_dissociation_enthalpy_kj_per_mol": 346}
{"substituent": "chloro", "molecule": "Oc1cccc2cc(Cl)[nH]c12", "product": "Oc1cccc2c1[N]C(Cl)=C2 + [H]", "bond_dissociation_enthalpy_kj_per_mol": 358}
{"substituent": "mercapto", "molecule": "Oc1cccc2cc(S)[nH]c12", "product": "Oc1cccc2c1[N]C(S)=C2 + [H]", "bond_dissociation_enthalpy_kj_per_mol": 358}
{"substituent": "cyclopropyl", "molecule": "Oc1cccc2cc(C3CC3)[nH]c12", "product": "Oc1cccc2c1[N]C(C1CC1)=C2 + [H]", "bond_dissociation_enthalpy_kj_per_mol": 358}
{"substituent": "phenyl", "molecule": "Oc1cccc2cc(-c3ccccc3)[nH]c12", "product": "Oc1cccc2c1[N]C(c1ccccc1)=C2 + [H]", "bond_dissociation_enthalpy_kj_per_mol": 362}
{"substituent": "methylthio", "molecule": "CSc1cc2cccc(O)c2[nH]1", "product": "CSC1=Cc2cccc(O)c2[N]1 + [H]", "bond_dissociation_enthalpy_kj_per_mol": 363}
{"substituent": "isopropyl", "molecule": "CC(C)c1cc2cccc(O)c2[nH]1", "product": "CC(C)C1=Cc2cccc(O)c2[N]1 + [H]", "bond_dissociation_enthalpy_kj_per_mol": 364}
{"substituent": "tert-butyl", "molecule": "CC(C)(C)c1cc2cccc(O)c2[nH]1", "product": "CC(C)(C)C1=Cc2cccc(O)c2[N]1 + [H]", "bond_dissociation_enthalpy_kj_per_mol": 364}
{"substituent": "ethyl", "molecule": "CCc1cc2cccc(O)c2[nH]1", "product": "CCC1=Cc2cccc(O)c2[N]1 + [H]", "bond_dissociation_enthalpy_kj_per_mol": 365}
{"substituent": "benzyl", "molecule": "Oc1cccc2cc(Cc3ccccc3)[nH]c12", "product": "Oc1cccc2c1[N]C(Cc1ccccc1)=C2 + [H]", "bond_dissociation_enthalpy_kj_per_mol": 366}
{"substituent": "vinyl", "molecule": "C=Cc1cc2cccc(O)c2[nH]1", "product": "C=CC1=Cc2cccc(O)c2[N]1 + [H]", "bond_dissociation_enthalpy_kj_per_mol": 366}
{"substituent": "hydroxymethyl", "molecule": "OCc1cc2cccc(O)c2[nH]1", "product": "OCC1=Cc2cccc(O)c2[N]1 + [H]", "bond_dissociation_enthalpy_kj_per_mol": 369}
{"substituent": "ethynyl", "molecule": "C#Cc1cc2cccc(O)c2[nH]1", "product": "C#CC1=Cc2cccc(O)c2[N]1 + [H]", "bond_dissociation_enthalpy_kj_per_mol": 371}
{"substituent": "methylsulfonyl", "molecule": "CS(=O)(=O)c1cc2cccc(O)c2[nH]1", "product": "CS(=O)(=O)C1=Cc2cccc(O)c2[N]1 + [H]", "bond_dissociation_enthalpy_kj_per_mol": 373}
{"substituent": "nitro", "molecule": "O=[N+]([O-])c1cc2cccc(O)c2[nH]1", "product": "O=[N+]([O-])C1=Cc2cccc(O)c2[N]1 + [H]", "bond_dissociation_enthalpy_kj_per_mol": 374}
{"substituent": "acetyl", "molecule": "CC(=O)c1cc2cccc(O)c2[nH]1", "product": "CC(=O)C1=Cc2cccc(O)c2[N]1 + [H]", "bond_dissociation_enthalpy_kj_per_mol": 377}
{"substituent": "carboxy", "molecule": "O=C(O)c1cc2cccc(O)c2[nH]1", "product": "O=C(O)C1=Cc2cccc(O)c2[N]1 + [H]", "bond_dissociation_enthalpy_kj_per_mol": 382}

{"substituent": "formyl", "molecule": "O=CCSCCCO", "product": "O=C[CH]SCCCO + [H]", "bond_dissociation_enthalpy_kj_per_mol": 341}
{"substituent": "methylsulfonyl", "molecule": "CS(=O)(=O)CSCCCO", "product": "CS(=O)(=O)[CH]SCCCO + [H]", "bond_dissociation_enthalpy_kj_per_mol": 382}
{"substituent": "cyanomethyl", "molecule": "N#CCCSCCCO", "product": "N#CC[CH]SCCCO + [H]", "bond_dissociation_enthalpy_kj_per_mol": 391}
{"substituent": "carboxymethyl", "molecule": "O=C(O)CCSCCCO", "product": "O=C(O)C[CH]SCCCO + [H]", "bond_dissociation_enthalpy_kj_per_mol": 391}
{"substituent": "difluoromethyl", "molecule": "OCCCSCC(F)F", "product": "OCCCS[CH]C(F)F + [H]", "bond_dissociation_enthalpy_kj_per_mol": 391}
{"substituent": "H", "molecule": "CSCCCO", "product": "[CH2]SCCCO + [H]", "bond_dissociation_enthalpy_kj_per_mol": 396}

## Deprotonation enthalpy

{"substituent": "carbamoyl", "molecule": "NC(=O)COC(=O)CO", "product": "NC(=O)COC(=O)C[O-]", "deprotonation_enthalpy_kj_per_mol": 1453}
{"substituent": "methylsulfonyl", "molecule": "CS(=O)(=O)COC(=O)CO", "product": "CS(=O)(=O)COC(=O)C[O-]", "deprotonation_enthalpy_kj_per_mol": 1473}
{"substituent": "nitro", "molecule": "O=C(CO)OC[N+](=O)[O-]", "product": "O=C(C[O-])OC[N+](=O)[O-]", "deprotonation_enthalpy_kj_per_mol": 1478}
{"substituent": "cyano", "molecule": "N#CCOC(=O)CO", "product": "N#CCOC(=O)C[O-]", "deprotonation_enthalpy_kj_per_mol": 1487}
{"substituent": "trifluoromethyl", "molecule": "O=C(CO)OCC(F)(F)F", "product": "O=C(C[O-])OCC(F)(F)F", "deprotonation_enthalpy_kj_per_mol": 1504}
{"substituent": "chloro", "molecule": "O=C(CO)OCCl", "product": "O=C(C[O-])OCCl", "deprotonation_enthalpy_kj_per_mol": 1507}
{"substituent": "amino", "molecule": "NCOC(=O)CO", "product": "NCOC(=O)C[O-]", "deprotonation_enthalpy_kj_per_mol": 1511}
{"substituent": "acetyl", "molecule": "CC(=O)COC(=O)CO", "product": "CC(=O)COC(=O)C[O-]", "deprotonation_enthalpy_kj_per_mol": 1513}
{"substituent": "ethynyl", "molecule": "C#CCOC(=O)CO", "product": "C#CCOC(=O)C[O-]", "deprotonation_enthalpy_kj_per_mol": 1524}
{"substituent": "methoxycarbonyl", "molecule": "COC(=O)COC(=O)CO", "product": "COC(=O)COC(=O)C[O-]", "deprotonation_enthalpy_kj_per_mol": 1524}
{"substituent": "methylthio", "molecule": "CSCOC(=O)CO", "product": "CSCOC(=O)C[O-]", "deprotonation_enthalpy_kj_per_mol": 1524}
{"substituent": "phenyl", "molecule": "O=C(CO)OCc1ccccc1", "product": "O=C(C[O-])OCc1ccccc1", "deprotonation_enthalpy_kj_per_mol": 1525}
{"substituent": "methoxy", "molecule": "COCOC(=O)CO", "product": "COCOC(=O)C[O-]", "deprotonation_enthalpy_kj_per_mol": 1531}
{"substituent": "mercapto", "molecule": "O=C(CO)OCS", "product": "O=C(C[O-])OCS", "deprotonation_enthalpy_kj_per_mol": 1532}
{"substituent": "cyclopropyl", "molecule": "O=C(CO)OCC1CC1", "product": "O=C(C[O-])OCC1CC1", "deprotonation_enthalpy_kj_per_mol": 1536}
{"substituent": "isopropyl", "molecule": "CC(C)COC(=O)CO", "product": "CC(C)COC(=O)C[O-]", "deprotonation_enthalpy_kj_per_mol": 1541}
{"substituent": "vinyl", "molecule": "C=CCOC(=O)CO", "product": "C=CCOC(=O)C[O-]", "deprotonation_enthalpy_kj_per_mol": 1544}
{"substituent": "aminomethyl", "molecule": "NCCOC(=O)CO", "product": "NCCOC(=O)C[O-]", "deprotonation_enthalpy_kj_per_mol": 1547}
{"substituent": "H", "molecule": "COC(=O)CO", "product": "COC(=O)C[O-]", "deprotonation_enthalpy_kj_per_mol": 1548}
{"substituent": "dimethylamino", "molecule": "CN(C)COC(=O)CO", "product": "CN(C)COC(=O)C[O-]", "deprotonation_enthalpy_kj_per_mol": 1553}